Bonds broken and formed (computed, gas phase, 298.15 K, bond dissociation enthalpies in kJ/mol, ±2 kJ/mol):

NC1CC(=O)NC1=O + ClCl -> Cl + NC1C(=O)NC(=O)C1Cl: ΔH -104 kJ/mol
  broken: H-C in NC1CC(=O)NC1=O 401, Cl-Cl in ClCl 242
  formed: H-Cl in Cl 431, C-Cl in NC1C(=O)NC(=O)C1Cl 316